## Computed conformers (isolated molecules, atoms numbered as in the SMILES, hydrogens last, machine-learned potential, ±0.004 eV)

### CC[C@H]1CCC[C@H]2CCCCC[C@H](/C=C/c3cnno3)[C@@H]21

| conformer | shape | relative energy (eV) |
| --- | --- | --- |
| 1 | C1-C2-C3-C4 -57°; C12-C13-C14-C15 9°; C14-C15-C16-C17 177°; C2 on C3 equatorial; C8 on C7 equatorial; C13 on C21 equatorial | 0.000 |
| 2 | C1-C2-C3-C4 56°; C12-C13-C14-C15 117°; C14-C15-C16-C17 -180° | 0.014 |
| 3 | C1-C2-C3-C4 52°; C12-C13-C14-C15 142°; C14-C15-C16-C17 179°; C2 on C3 equatorial; C8 on C7 equatorial; C13 on C21 equatorial | 0.025 |
| 4 | C1-C2-C3-C4 66°; C12-C13-C14-C15 122°; C14-C15-C16-C17 -180° | 0.053 |
| 5 | C1-C2-C3-C4 55°; C12-C13-C14-C15 106°; C14-C15-C16-C17 -177° | 0.079 |

### CC[C@H]1CCC[C@H]2CCCCC[C@@H](/C=C/c3cnno3)[C@@H]21

| conformer | shape | relative energy (eV) |
| --- | --- | --- |
| 1 | C1-C2-C3-C4 84°; C12-C13-C14-C15 -128°; C14-C15-C16-C17 2°; C2 on C3 equatorial; C8 on C7 equatorial; C13 on C21 equatorial | 0.000 |
| 2 | C1-C2-C3-C4 -83°; C12-C13-C14-C15 -129°; C14-C15-C16-C17 -178°; C2 on C3 equatorial; C8 on C7 equatorial; C13 on C21 equatorial | 0.117 |
| 3 | C1-C2-C3-C4 164°; C12-C13-C14-C15 -127°; C14-C15-C16-C17 178° | 0.134 |
| 4 | C1-C2-C3-C4 58°; C12-C13-C14-C15 -124°; C14-C15-C16-C17 -4° | 0.188 |

### CC[C@H]1CCC[C@H]2CCCCC[C@@H](/C=C\c3cnno3)[C@H]21

| conformer | shape | relative energy (eV) |
| --- | --- | --- |
| 1 | C1-C2-C3-C4 175°; C12-C13-C14-C15 -96°; C14-C15-C16-C17 -175°; C2 on C3 equatorial; C8 on C7 equatorial; C13 on C21 axial | 0.000 |
| 2 | C1-C2-C3-C4 -179°; C12-C13-C14-C15 -102°; C14-C15-C16-C17 -168°; C2 on C3 equatorial; C8 on C7 equatorial; C13 on C21 axial | 0.080 |
| 3 | C1-C2-C3-C4 74°; C12-C13-C14-C15 -99°; C14-C15-C16-C17 -169°; C2 on C3 equatorial; C8 on C7 equatorial; C13 on C21 axial | 0.105 |
| 4 | C1-C2-C3-C4 62°; C12-C13-C14-C15 -139°; C14-C15-C16-C17 173°; C2 on C3 axial; C8 on C7 axial; C13 on C21 equatorial | 0.164 |
| 5 | C1-C2-C3-C4 76°; C12-C13-C14-C15 -112°; C14-C15-C16-C17 -172°; C2 on C3 equatorial; C8 on C7 equatorial; C13 on C21 axial | 0.189 |

### CC[C@H]1CCC[C@@H]2N[C@H](C#Cc3ccccc3P(C)C)CC[C@]12C

| conformer | shape | relative energy (eV) |
| --- | --- | --- |
| 1 | C1-C2-C3-C4 67°; C16-C17-P18-C19 -108° | 0.000 |
| 2 | C1-C2-C3-C4 68°; C16-C17-P18-C19 -4° | 0.011 |
| 3 | C1-C2-C3-C4 75°; C16-C17-P18-C19 8° | 0.069 |
| 4 | C1-C2-C3-C4 72°; C16-C17-P18-C19 -7° | 0.091 |
| 5 | C1-C2-C3-C4 171°; C16-C17-P18-C19 7° | 0.111 |

### CC[C@H]1CCCC[C@](C#Cc2ccns2)([Si](C)(C)C)CC1

| conformer | shape | relative energy (eV) |
| --- | --- | --- |
| 1 | C1-C2-C3-C4 71°; C7-C8-Si16-C17 -172° | 0.000 |
| 2 | C1-C2-C3-C4 176°; C7-C8-Si16-C17 -49° | 0.003 |
| 3 | C1-C2-C3-C4 58°; C7-C8-Si16-C17 -175° | 0.012 |
| 4 | C1-C2-C3-C4 -62°; C7-C8-Si16-C17 -173° | 0.044 |
| 5 | C1-C2-C3-C4 169°; C7-C8-Si16-C17 57° | 0.052 |

### CC[C@H]1CCCC[C@@](C#Cc2ccns2)([Si](C)(C)C)CC1

| conformer | shape | relative energy (eV) |
| --- | --- | --- |
| 1 | C1-C2-C3-C4 71°; C7-C8-Si16-C17 61° | 0.000 |
| 2 | C1-C2-C3-C4 176°; C7-C8-Si16-C17 -177° | 0.004 |
| 3 | C1-C2-C3-C4 170°; C7-C8-Si16-C17 -66° | 0.051 |
| 4 | C1-C2-C3-C4 67°; C7-C8-Si16-C17 -175° | 0.064 |
| 5 | C1-C2-C3-C4 67°; C7-C8-Si16-C17 -56° | 0.070 |